# Computed bonds broken and formed (gas phase, 298.15 K, bond dissociation enthalpies in kcal/mol, machine-learned potential, ±0.4 kcal/mol)

CCCS(C)=O + water (O) -> methanol (CO) + CCS(C)=O; broken C-C in CCCS(C)=O 88.3, O-H in water (O) 118.6; formed C-O in methanol (CO) 91.8, C-H in CCS(C)=O 100.3; ΔH 206.9 - 192.1 = 14.8 kcal/mol